**Geometry and vibrations, calculated (isolated molecules, Å, at the energy minimum)**

**Cc1ccncc1S(=O)(=O)c1cccc2cccnc12, C15H12N2O2S**

32
C15H12N2O2S
O -0.02 1.16 2.89
H 3.85 2.67 -1.70
H -3.88 -2.10 -0.64
H 3.06 -0.40 0.93
H -0.31 3.22 1.51
H -1.08 2.21 0.31
C -3.03 -1.65 -0.16
O 1.35 -0.87 2.51
H 1.86 -2.67 -1.72
C 1.07 2.25 0.19
C -0.60 -1.39 -0.00
H -2.20 0.48 2.34
C 3.17 2.22 -0.99
H -4.19 -0.54 1.25
C -2.08 -0.20 1.52
C -3.20 -0.78 0.89
H -0.39 3.76 -0.18
S 0.55 0.20 1.99
H -2.36 -3.31 -2.20
C -0.81 -0.50 1.09
C -1.73 -1.97 -0.63
C -1.51 -2.85 -1.70
H -0.01 -3.79 -2.92
H 1.68 3.73 -1.24
C 1.51 1.06 0.79
C -0.23 -3.12 -2.10
C 2.75 0.52 0.46
N 0.67 -1.65 -0.41
C -0.26 2.90 0.47
N 3.59 1.09 -0.41
C 0.83 -2.48 -1.42
C 1.95 2.82 -0.73

Harmonic vibrations (cm^-1): 31, 42, 52, 102, 134, 149, 167, 179, 208, 218, 256, 286, 296, 312, 338, 415, 427, 432, 465, 470, 508, 528, 539, 546, 566, 592, 619, 650, 679, 736, 742, 773, 805, 824, 832, 842, 845, 852, 954, 963, 974, 998, 1000, 1005, 1005, 1016, 1044, 1064, 1069, 1083, 1122, 1151, 1169, 1190, 1199, 1230, 1239, 1249, 1262, 1268, 1321, 1342, 1371, 1396, 1418, 1420, 1435, 1458, 1485, 1495, 1496, 1516, 1534, 1598, 1609, 1635, 1639, 1660, 3050, 3123, 3145, 3168, 3173, 3180, 3184, 3194, 3201, 3212, 3213, 3216
Zero-point energy: 152.4 kcal/mol
Entropy at 298.15 K (vibrations below 60 cm^-1 counted as 60): 530.9 J/(mol K)
Rotational constants (GHz): 0.496, 0.295, 0.241

**Cc1ccnn1C(=O)OCNC[C@]12CCCO[C@H]1CC2, C14H21N3O3**

41
C14H21N3O3
N -0.80 -1.49 -0.00
C -1.61 1.16 2.80
H 0.48 1.33 3.47
H -2.20 1.55 1.97
H 1.59 -2.40 4.11
N 0.70 0.43 -3.62
H -0.90 2.68 -4.41
H -2.15 -0.75 -1.37
H 0.58 0.14 0.05
H 0.90 -2.10 1.85
C 0.98 -1.18 2.43
H -0.08 -2.20 0.07
H -1.12 0.53 0.27
O -1.12 1.03 -2.39
C -0.34 0.17 -2.72
C 2.43 0.05 -4.78
H -0.60 -2.24 5.30
H 0.27 1.98 1.83
C -0.09 1.24 2.54
H -1.98 1.57 3.73
C -1.33 -1.46 -1.31
H 2.55 2.11 -5.67
C 0.13 2.86 -4.12
H 0.12 3.21 -3.09
H 0.56 3.63 -4.76
C -0.51 -1.93 4.26
C -0.14 -0.23 2.03
C 2.06 1.40 -5.03
C -0.35 -0.21 0.52
H -2.26 -0.96 2.28
O -0.34 -1.09 -2.33
H 1.23 -0.73 4.54
H -1.64 -2.45 -1.61
N 1.61 -0.54 -3.94
C -1.49 -0.37 2.78
C 0.92 -1.56 3.90
H 3.25 -0.50 -5.19
H 1.95 -0.73 2.17
H -0.87 -2.75 3.62
C 0.95 1.62 -4.27
O -1.35 -0.79 4.12

Harmonic vibrations (cm^-1): 15, 19, 26, 68, 72, 83, 124, 158, 163, 171, 199, 215, 261, 269, 293, 312, 318, 342, 379, 400, 423, 437, 462, 476, 507, 573, 622, 635, 655, 657, 681, 729, 756, 785, 809, 824, 836, 854, 880, 890, 901, 907, 923, 927, 936, 966, 970, 993, 1011, 1017, 1031, 1053, 1053, 1070, 1110, 1120, 1138, 1144, 1172, 1189, 1196, 1210, 1230, 1240, 1242, 1251, 1267, 1273, 1285, 1294, 1318, 1321, 1334, 1357, 1362, 1372, 1379, 1398, 1400, 1408, 1412, 1427, 1437, 1474, 1478, 1484, 1488, 1491, 1497, 1501, 1509, 1512, 1513, 1530, 1616, 1791, 2967, 2980, 3016, 3038, 3042, 3059, 3059, 3062, 3080, 3088, 3092, 3107, 3109, 3121, 3134, 3144, 3147, 3178, 3248, 3269, 3561
Zero-point energy: 219.9 kcal/mol
Entropy at 298.15 K (vibrations below 60 cm^-1 counted as 60): 578.6 J/(mol K)
Rotational constants (GHz): 0.791, 0.147, 0.142

**Cc1ccnn1C(=O)OCNC[C@]12CCCO[C@@H]1CC2, C14H21N3O3**

41
C14H21N3O3
C -3.57 1.00 1.88
O -2.35 2.77 0.58
C -2.28 0.47 2.54
C -0.96 -2.19 -0.54
H -0.07 -1.46 1.09
H -1.38 2.83 2.37
C -1.26 2.37 1.37
C 3.78 -1.00 -3.62
H 4.15 -1.51 -0.40
H -3.84 0.34 1.05
H -2.13 0.96 3.51
H -4.40 0.95 2.59
N 2.05 -1.51 -2.38
C -3.50 2.45 1.37
H -0.49 0.48 -0.42
H 4.06 -3.11 -1.10
H -3.53 3.14 2.22
C 0.23 2.45 1.06
H -2.18 0.14 -0.16
C 0.34 1.17 1.95
C 1.23 -1.95 -1.34
H 4.79 -0.87 -3.99
H -1.93 -2.14 -1.03
N -0.93 -1.34 0.58
H 0.48 1.43 3.00
H 5.33 -1.99 -1.63
H 0.47 2.24 0.02
H 0.76 3.34 1.38
N 1.52 -0.97 -3.52
H 2.41 -0.23 -5.23
O -0.05 -1.80 -1.63
C 2.56 -0.67 -4.26
C 4.29 -2.07 -1.32
C -1.15 0.87 1.60
H -4.37 2.66 0.74
H -2.36 -0.60 2.71
H 1.08 0.43 1.66
H -0.72 -3.20 -0.25
C -1.20 0.07 0.30
O 1.68 -2.39 -0.31
C 3.43 -1.54 -2.41

Harmonic vibrations (cm^-1): 14, 17, 22, 51, 73, 99, 138, 158, 193, 213, 215, 244, 260, 270, 285, 309, 338, 349, 378, 389, 427, 460, 489, 520, 533, 600, 608, 636, 646, 655, 680, 743, 777, 790, 802, 811, 838, 844, 873, 886, 893, 896, 907, 922, 926, 952, 989, 999, 1011, 1031, 1052, 1058, 1060, 1070, 1088, 1115, 1141, 1162, 1181, 1187, 1201, 1202, 1212, 1225, 1238, 1246, 1249, 1268, 1288, 1305, 1313, 1324, 1342, 1347, 1370, 1373, 1385, 1401, 1403, 1414, 1426, 1442, 1453, 1484, 1487, 1489, 1490, 1497, 1499, 1507, 1513, 1517, 1523, 1534, 1616, 1779, 2943, 2989, 3026, 3034, 3048, 3059, 3064, 3086, 3093, 3098, 3102, 3103, 3116, 3121, 3134, 3145, 3154, 3170, 3248, 3269, 3555
Zero-point energy: 220.4 kcal/mol
Entropy at 298.15 K (vibrations below 60 cm^-1 counted as 60): 570.5 J/(mol K)
Rotational constants (GHz): 0.699, 0.167, 0.161

**Cc1ccnnc1/C=N\c1cccc2nncnc12, C13H10N6**

29
C13H10N6
C 2.67 0.83 1.35
H -0.75 -0.39 -4.08
C -0.43 2.01 0.52
C 0.80 -0.67 1.18
N 0.42 0.50 -2.67
C -1.96 0.30 -2.42
C -0.88 -2.16 1.06
H -3.29 2.20 -0.15
H -2.96 0.66 0.63
N -0.05 -3.24 0.99
H 3.06 1.83 1.45
H -4.00 0.72 -0.80
C -0.62 1.32 -0.78
N 1.23 -3.03 1.04
C -0.76 0.11 -3.12
C 3.09 -1.55 1.18
H 4.62 -0.08 1.33
N -0.54 -0.90 1.15
H -1.93 -2.41 1.03
H -2.89 -0.06 -2.83
C 1.69 -1.76 1.14
C 3.56 -0.27 1.29
H -1.11 2.83 0.73
C 1.31 0.66 1.27
C -1.90 0.93 -1.20
N 0.49 1.12 -1.49
H 3.74 -2.41 1.13
N 0.46 1.77 1.40
C -3.11 1.14 -0.33

Harmonic vibrations (cm^-1): 29, 41, 51, 104, 122, 149, 159, 177, 208, 262, 274, 346, 386, 414, 427, 458, 475, 489, 495, 523, 549, 596, 602, 626, 676, 710, 721, 768, 784, 832, 839, 857, 863, 880, 917, 926, 948, 958, 991, 998, 1017, 1031, 1064, 1065, 1077, 1095, 1140, 1146, 1190, 1194, 1218, 1266, 1277, 1283, 1317, 1394, 1402, 1414, 1416, 1422, 1465, 1485, 1492, 1500, 1505, 1550, 1595, 1613, 1629, 1646, 1704, 3040, 3109, 3116, 3135, 3185, 3195, 3197, 3201, 3208, 3220
Zero-point energy: 135.6 kcal/mol
Entropy at 298.15 K (vibrations below 60 cm^-1 counted as 60): 507.0 J/(mol K)
Rotational constants (GHz): 0.621, 0.350, 0.309

**Cc1ccnnc1CCO, C7H10N2O**

20
C7H10N2O
H 0.94 0.11 3.37
C -0.82 1.45 -2.17
O -0.65 1.23 2.86
H 1.37 -2.12 -0.87
C 0.39 -0.38 1.36
H 1.33 -0.92 1.21
H 1.30 1.38 2.19
C -0.47 0.10 -2.27
H -0.91 1.76 2.09
H -0.51 -0.41 -3.22
N -0.40 1.50 0.07
H -0.25 -2.56 -0.39
H 0.16 -2.44 -2.11
N -0.79 2.13 -1.04
C -0.07 -0.55 -1.13
C 0.32 -2.00 -1.13
C 0.56 0.63 2.48
H -0.34 -1.13 1.67
H -1.14 2.01 -3.04
C -0.04 0.22 0.05

Harmonic vibrations (cm^-1): 53, 128, 156, 175, 210, 253, 285, 387, 409, 496, 515, 546, 606, 630, 748, 768, 854, 868, 890, 952, 988, 1017, 1058, 1063, 1077, 1108, 1147, 1178, 1219, 1234, 1265, 1286, 1377, 1399, 1410, 1421, 1446, 1464, 1472, 1492, 1497, 1510, 1601, 1638, 3022, 3025, 3042, 3066, 3100, 3108, 3135, 3184, 3201, 3746
Zero-point energy: 104.3 kcal/mol
Entropy at 298.15 K (vibrations below 60 cm^-1 counted as 60): 395.4 J/(mol K)
Rotational constants (GHz): 2.147, 1.087, 0.751